Computed positions (Å), relaxed molecules. Atoms in the order of the SMILES, hydrogens last

O=C/C=C/C=C/C=C/c1ccccc1

atom x y z
O1 -7.088 1.180 -1.654
C2 -5.945 0.862 -1.903
C3 -4.860 0.858 -0.927
C4 -3.615 0.493 -1.289
C5 -2.482 0.457 -0.401
C6 -1.248 0.081 -0.803
C7 -0.099 0.036 0.064
C8 1.121 -0.344 -0.365
C9 2.344 -0.421 0.430
C10 2.392 -0.091 1.791
C11 3.579 -0.181 2.499
C12 4.747 -0.600 1.866
C13 4.716 -0.931 0.517
C14 3.524 -0.840 -0.192
H15 -5.657 0.549 -2.924
H16 -5.100 1.158 0.086
H17 -3.442 0.202 -2.322
H18 -2.643 0.748 0.631
H19 -1.099 -0.208 -1.838
H20 -0.255 0.325 1.097
H21 1.225 -0.625 -1.409
H22 1.496 0.237 2.300
H23 3.597 0.078 3.549
H24 5.672 -0.669 2.422
H25 5.616 -1.258 0.016
H26 3.503 -1.098 -1.242

C#C/C(CCC#N)=N\O

atom x y z
C1 2.569 -0.007 0.962
C2 1.403 -0.305 0.865
C3 0.010 -0.580 0.705
C4 -0.873 0.475 0.109
C5 -0.468 0.776 -1.338
C6 -1.269 1.860 -1.902
N7 -1.915 2.722 -2.322
N8 -0.543 -1.694 1.028
O9 0.373 -2.590 1.560
H10 3.598 0.233 1.062
H11 -1.902 0.125 0.150
H12 -0.795 1.387 0.702
H13 0.583 1.063 -1.384
H14 -0.595 -0.112 -1.956
H15 -0.175 -3.353 1.760